## Computed bond strengths (isolated molecules, 298.15 K, ±0.5 kcal/mol)

### CN(C)C=NC(=O)CS(C)(=O)=O

bond: radicals formed; bond dissociation enthalpy (kcal/mol)
C-H: [CH2]S(=O)(=O)CC(=O)N=CN(C)C + hydrogen atom ([H]); 104.4
C-H: CN(C)[C]=NC(=O)CS(C)(=O)=O + hydrogen atom ([H]); 103.5
C-N: C[N]C + [CH]=NC(=O)CS(C)(=O)=O; 102.7
C-H: CN(C)C=NC(=O)[CH]S(C)(=O)=O + hydrogen atom ([H]); 98.4
C-H: [CH2]N(C)C=NC(=O)CS(C)(=O)=O + hydrogen atom ([H]); 93.3
C-N: CN(C)C=[N] + CS(=O)(=O)C[C]=O; 92.6
C-N: methyl radical ([CH3]) + C[N]C=NC(=O)CS(C)(=O)=O; 88.6
C-C: CN(C)C=N[C]=O + [CH2]S(C)(=O)=O; 87.6
C-S: CN(C)C=NC(=O)C[S](=O)=O + methyl radical ([CH3]); 72.5
C-S: [CH2]C(=O)N=CN(C)C + C[S](=O)=O; 66.8

### CC(=O)C1CCC(CN)C1

N-H: CC(=O)C1CCC(C[NH])C1 + hydrogen atom ([H]); 99.4
C-H: CC(=O)C1C[CH]C(CN)C1 + hydrogen atom ([H]); 97.3
C-H: CC(=O)C1[CH]C(CN)CC1 + hydrogen atom ([H]); 96.5
C-H: CC(=O)C1[CH]CC(CN)C1 + hydrogen atom ([H]); 96.3
C-H: [CH2]C(=O)C1CCC(CN)C1 + hydrogen atom ([H]); 96.2
C-H: CC(=O)C1CC[C](CN)C1 + hydrogen atom ([H]); 95.7
C-H: CC(=O)C1CCC([CH]N)C1 + hydrogen atom ([H]); 90.5
C-H: CC(=O)[C]1CCC(CN)C1 + hydrogen atom ([H]); 86.7
C-N: [CH2]C1CCC(C(C)=O)C1 + amino radical ([NH2]); 85.5
C-C: methyl radical ([CH3]) + NCC1CCC([C]=O)C1; 84.3
C-C: acetyl radical (C[C]=O) + NCC1C[CH]CC1; 80.5
C-C: CC(=O)C1C[CH]CC1 + [CH2]N; 79.6